**Vibrations of C#C[C@@H]1CCCc2[nH]cnc21, C9H10N2, calculated (gas phase, harmonic)**

Vibrational wavenumbers, cm⁻¹: 76, 110, 162, 211, 293, 307, 352, 404, 455, 497, 516, 528, 642, 644, 655, 661, 686, 768, 823, 870, 902, 910, 950, 989, 1022, 1080, 1098, 1108, 1159, 1170, 1209, 1254, 1268, 1290, 1318, 1336, 1362, 1376, 1382, 1407, 1476, 1489, 1495, 1504, 1527, 1649, 2176, 3014, 3022, 3035, 3044, 3066, 3093, 3100, 3261, 3465, 3674
Zero-point energy: 457 kJ/mol
Entropy at 298.15 K (vibrations below 60 cm^-1 counted as 60): 392.3 J/(mol K)
Rotational constants (GHz): 1.584, 1.150, 0.708